Calculated enthalpies of isomers (gas phase, 298.15 K):

C5H6O4 (±0.8 kJ/mol)

| isomer | relative enthalpy (kJ/mol) |
| --- | --- |
| O=C/C=C(\O)CC(=O)O | 0 |
| O=C/C=C(/O)CC(=O)O | 20 |

C8H13O2PS2 (±1 kJ/mol)

| isomer | relative enthalpy (kJ/mol) |
| --- | --- |
| CP(C)[C@H]1OSC[C@@H]1C#CSCO | 0 |
| CP(C)[C@H]1OSC[C@H]1C#CSCO | 4 |

C4H4N2O4 (±1.9 kJ/mol)

| isomer | relative enthalpy (kJ/mol) |
| --- | --- |
| N#C[C@H](NC(=O)O)C(=O)O | 0 |
| N#C[C@H](C[N+](=O)[O-])C(=O)O | 332 |
| N#CCC(=O)OC[N+](=O)[O-] | 368 |
| N#CCOC(=O)C[N+](=O)[O-] | 393 |
| O=C(O)/N=C/C=C/[N+](=O)[O-] | 393 |
| N#CCC(=O)[C@H](O)[N+](=O)[O-] | 401 |
| N#C[C@](O)(CC=O)[N+](=O)[O-] | 433 |
| O=CCC(=O)/N=C\[N+](=O)[O-] | 445 |
| N#CCC(=O)CO[N+](=O)[O-] | 513 |
| C#C[C@H](N[N+](=O)[O-])C(=O)O | 529 |
| O=[N+]([O-])C=C=CC[N+](=O)[O-] | 780 |
| O=[N+]([O-])CC#CC[N+](=O)[O-] | 787 |

C5H6ClNO2S (±0.8 kJ/mol)

| isomer | relative enthalpy (kJ/mol) |
| --- | --- |
| CS[C@H]1C(=O)NC(=O)[C@@H]1Cl | 0 |
| CS[C@H]1C(=O)NC(=O)[C@H]1Cl | 8 |